Calculated conformers of c1cc(NC[C@@]23CCC[C@@H]2[C@H]2CNS[C@@H]2S3)on1 (isolated molecules, atoms numbered as in the SMILES, hydrogens last, ±0.4 kJ/mol)

{"conformer": "1", "shape": "C2-C3-N4-C5 -152°; C3-N4-C5-C6 83°; N4-C5-C6-C7 172°", "relative_energy_kj_per_mol": 0.0}
{"conformer": "2", "shape": "C2-C3-N4-C5 27°; C3-N4-C5-C6 91°; N4-C5-C6-C7 173°", "relative_energy_kj_per_mol": 3.9}
{"conformer": "3", "shape": "C2-C3-N4-C5 20°; C3-N4-C5-C6 -168°; N4-C5-C6-C7 60°", "relative_energy_kj_per_mol": 5.8}
{"conformer": "4", "shape": "C2-C3-N4-C5 -12°; C3-N4-C5-C6 124°; N4-C5-C6-C7 179°", "relative_energy_kj_per_mol": 6.4}